Computed positions (Å), displacements from the relaxed shape (Å), forces (eV/Å, ±0.009) and work on the way back, half of force times distance (eV), a distorted molecule. Atoms in the order of the SMILES, hydrogens last

O=CC(=O)CC(=O)Cc1ccccc1

24
positions, displacements, forces, work
O 2.546 0.189 0.104 -0.004 -0.092 -0.027 -3.483 2.324 -2.625 0.065
C 1.768 0.752 -0.781 -0.176 0.004 0.018 7.096 -2.172 2.597 0.605
C 1.152 -0.108 -1.878 0.073 -0.010 -0.148 1.655 -3.203 9.908 0.657
O 0.681 0.576 -2.633 0.077 0.144 0.078 -4.066 3.587 -8.464 0.228
C 0.905 -1.571 -1.397 0.022 -0.021 -0.003 -2.202 2.242 -2.393 0.044
C -0.626 -1.855 -1.346 -0.044 0.107 -0.069 3.498 -4.350 -1.750 0.249
O -1.008 -2.994 -1.622 -0.090 0.097 -0.082 0.265 1.504 0.275 -0.050
C -1.453 -0.841 -0.883 0.126 0.079 -0.085 -4.622 1.235 1.269 0.296
C -0.924 -0.012 0.195 0.109 0.020 -0.092 1.244 -5.625 4.313 0.187
C -0.911 1.290 0.226 0.070 -0.064 0.098 -4.010 3.917 -9.713 0.742
C -0.449 2.131 1.043 -0.005 -0.033 -0.082 4.094 5.266 7.826 0.418
C 0.120 1.593 2.313 0.060 -0.002 0.026 -1.561 2.156 -2.724 0.084
C 0.004 0.294 2.517 -0.011 0.080 0.061 0.486 -7.987 0.173 0.317
C -0.480 -0.659 1.422 0.054 -0.068 -0.043 0.392 8.445 -0.788 0.260
H 2.095 1.779 -1.132 0.113 -0.034 -0.056 -1.243 -0.500 0.723 0.082
H 1.302 -2.087 -2.200 -0.028 0.074 -0.024 0.914 -2.132 -1.006 0.080
H 1.283 -1.732 -0.436 -0.099 0.043 0.013 1.114 -0.186 1.067 0.052
H -2.341 -1.451 -0.455 0.128 0.008 0.019 0.766 1.431 -1.035 -0.045
H -1.732 -0.167 -1.708 0.120 0.152 -0.040 -0.302 -0.438 0.078 0.053
H -1.371 1.892 -0.852 -0.016 0.095 -0.065 1.202 -1.961 2.902 0.197
H -0.390 3.285 0.986 0.023 0.050 -0.001 -0.439 -2.261 -0.439 0.061
H 0.454 2.248 3.059 -0.037 0.027 0.004 0.603 0.790 0.781 -0.001
H 0.431 -0.390 3.436 0.023 -0.155 0.081 -1.136 2.481 -1.962 0.285
H -0.670 -1.622 1.480 -0.102 0.042 -0.122 -0.263 -4.564 0.989 0.143

Sum of the work: 5.009 eV. Energy above the relaxed shape: 5.271 eV